# Isomers, computed (gas phase, 298.15 K)

## C3H3FN2 (±1.2 kJ/mol)

| isomer | enthalpy above the lowest of these (kJ/mol) |
| --- | --- |
| Fc1ccn[nH]1 | 60 |
| Fc1c[nH]cn1 | 0 |

## C4H8OS (±0.7 kJ/mol)

| isomer | enthalpy above the lowest of these (kJ/mol) |
| --- | --- |
| CSC/C=C/O | 8 |
| CSC/C=C\O | 0 |

## C5H8FNO2S (±1.9 kJ/mol)

| isomer | enthalpy above the lowest of these (kJ/mol) |
| --- | --- |
| CS/C=N/OC(=O)CCF | 156 |
| NC(=O)CC(=S)OCCF | 0 |